Isomers of C8H14F2O (calculated, isolated molecules, 298.15 K, ±0.9 kJ/mol):

| isomer | ΔH relative to the lowest isomer listed (kJ/mol) |
| --- | --- |
| C[C@@]1(C(F)F)CC[C@H]1CCO | 0.0 |
| C[C@@]1(C(F)F)CC[C@@H]1CCO | 3.9 |